Acidities, calculated (gas phase, 298.15 K, ±2 kJ/mol)

NC(OC(F)(F)F)C(=O)O:

ion formed	atom	deprotonation enthalpy (kJ/mol)
NC(OC(F)(F)F)C(=O)[O-]	O	1383
N[C-](OC(F)(F)F)C(=O)O	C	1497

NC(C(=O)NCCl)C1CC1:

ion formed	atom	deprotonation enthalpy (kJ/mol)
NC(C(=O)[N-]CCl)C1CC1	N	1456

COc1ccc(O)[nH]1:

ion formed	atom	deprotonation enthalpy (kJ/mol)
COc1ccc(O)[n-]1	N	1462
COc1ccc([O-])[nH]1	O	1465

OCC(S)CC(F)(F)F:

ion formed	atom	deprotonation enthalpy (kJ/mol)
OCC([S-])CC(F)(F)F	S	1398

COCCSC(=O)CSC:

ion formed	atom	deprotonation enthalpy (kJ/mol)
COCCSC(=O)[CH-]SC	C	1459

CN(C)C1CN1:

ion formed	atom	deprotonation enthalpy (kJ/mol)
CN(C)C1C[N-]1	N	1610